Conformers of C=CC[C@@H](N)C(=O)NCS(C)(=O)=O (computed, isolated molecules, atoms numbered as in the SMILES, hydrogens last, ±0.004 eV)

| conformer | shape | relative energy (eV) |
| --- | --- | --- |
| 1 | C1-C2-C3-C4 -128°; C2-C3-C4-N5 -61°; C3-C4-N5-H20 -41°; C3-C4-C6-O7 70°; C4-C6-N8-C9 179° | 0.000 |
| 2 | C1-C2-C3-C4 114°; C2-C3-C4-N5 62°; C3-C4-N5-H20 40°; C3-C4-C6-O7 37°; C4-C6-N8-C9 179° | 0.035 |
| 3 | C1-C2-C3-C4 107°; C2-C3-C4-N5 65°; C3-C4-N5-H20 -165°; C3-C4-C6-O7 78°; C4-C6-N8-C9 -179° | 0.039 |
| 4 | C1-C2-C3-C4 14°; C2-C3-C4-N5 68°; C3-C4-N5-H20 -74°; C3-C4-C6-O7 37°; C4-C6-N8-C9 179° | 0.052 |
| 5 | C1-C2-C3-C4 110°; C2-C3-C4-N5 176°; C3-C4-N5-H20 -174°; C3-C4-C6-O7 -69°; C4-C6-N8-C9 -178° | 0.112 |